Electron affinities of radicals (computed, gas phase, 298.15 K, machine-learned potential, ±1.9 kJ/mol)

radical: anion; electron affinity (kJ/mol)
CS(=O)[C]1C=C1: CS(=O)[C-]1C=C1; 100
CSCN=CCC[NH]: CSCN=CCC[NH-]; 105
N#C[C]1CC=CCC1: N#C[C-]1CC=CCC1; 125
C[CH]C(=O)N(C)CC: C[CH-]C(=O)N(C)CC; 130
CC([NH])(CO)C1CC1: CC([NH-])(CO)C1CC1; 156
[CH2]S(=O)C1C=C1: [CH2-]S(=O)C1C=C1; 158
CC(N)(C[O])C1CC1: CC(N)(C[O-])C1CC1; 205
[CH2]C(=O)NNC(=O)O: [CH2-]C(=O)NNC(=O)O; 207
CC(=O)N[N]C(=O)O: CC(=O)N[N-]C(=O)O; 249
CC(=O)[N]NC(=O)O: CC(=O)[N-]NC(=O)O; 286
C#CCOC(=O)[CH]C=O: C#CCOC(=O)[CH-]C=O; 293
[C]#CCOC(=O)CC=O: [C-]#CCOC(=O)CC=O; 340